Distorted molecules: calculated positions (Å) and forces (eV/Å, ±0.009); atoms in the order of the SMILES, hydrogens last

## NCCSSCCCl

Energy above the relaxed shape: 0.329 eV

atom x y z Fx Fy Fz
N1 2.112 0.096 0.585 1.993 -2.335 4.157
C2 1.292 -1.010 1.123 0.111 -0.265 -0.047
C3 0.957 -2.008 0.006 1.023 0.034 0.981
S4 0.025 -1.279 -1.322 0.645 -0.084 -1.102
S5 -1.745 -0.932 -0.505 -1.007 0.355 0.441
C6 -1.643 0.818 -0.014 -0.624 0.748 -0.242
C7 -1.604 1.752 -1.256 1.468 -0.954 1.311
Cl8 -1.432 3.430 -0.707 -0.061 0.135 -0.093
H9 1.653 0.573 -0.077 -2.130 2.155 -2.922
H10 2.379 0.736 1.347 -0.236 -0.464 -0.721
H11 0.346 -0.721 1.594 -0.073 0.313 -0.100
H12 1.829 -1.542 1.933 0.086 0.307 -0.580
H13 1.909 -2.368 -0.418 -0.398 0.128 -0.125
H14 0.415 -2.863 0.401 -0.065 -0.012 0.010
H15 -2.562 1.049 0.581 0.721 -0.315 -0.394
H16 -0.760 0.974 0.615 -0.235 0.030 -0.158
H17 -0.732 1.494 -1.860 -0.038 0.189 0.103
H18 -2.457 1.645 -1.861 -1.181 0.036 -0.518

## CCC(=O)/C=C(\O)P(C)C

Energy above the relaxed shape: 11.079 eV

atom x y z Fx Fy Fz
C1 3.730 -1.606 -0.647 -0.131 -5.566 9.977
C2 2.766 -0.783 0.267 13.564 2.454 0.017
C3 1.606 -0.649 -0.204 -14.609 -3.977 -6.771
O4 1.170 -1.647 -1.146 1.495 5.878 4.195
C5 0.409 0.348 0.509 30.464 -3.753 6.602
C6 -0.583 0.318 0.085 -30.192 -1.624 -11.188
O7 -1.369 -0.492 -1.038 5.682 1.761 2.163
P8 -1.726 1.233 1.077 -4.823 1.316 -2.035
C9 -3.399 0.127 0.985 1.817 0.769 6.639
C10 -2.397 2.349 -0.517 -4.917 -1.591 6.727
H11 3.394 -2.734 -0.443 0.456 2.164 -0.961
H12 4.766 -1.714 -0.251 -0.630 0.932 -0.071
H13 3.753 -1.459 -1.570 -0.361 1.697 -7.716
H14 3.039 -0.893 1.274 -0.405 -0.304 1.566
H15 3.267 0.330 0.069 -1.213 -1.716 0.730
H16 0.951 0.659 1.340 -0.201 1.369 1.462
H17 -0.426 -0.809 -1.320 -2.095 -0.818 -0.602
H18 -3.227 -0.614 1.944 -0.182 0.956 -2.696
H19 -4.207 0.702 1.533 0.774 0.020 -1.237
H20 -3.732 -0.351 0.137 -0.260 -0.892 -1.893
H21 -2.643 1.704 -1.243 -0.832 -2.609 -2.474
H22 -3.425 2.827 -0.121 2.638 -0.582 -0.930
H23 -1.687 2.931 -0.812 3.960 4.118 -1.507

## C[S@](=O)c1cc(C2CC2)[nH]n1

Energy above the relaxed shape: 0.523 eV

atom x y z Fx Fy Fz
C1 0.927 1.487 3.535 0.128 0.576 -2.319
S2 -0.725 1.113 2.897 0.246 0.846 -0.089
O3 -1.059 -0.220 3.387 -0.460 -1.125 0.452
C4 -0.283 0.872 1.199 1.309 0.092 -1.896
C5 -0.287 -0.355 0.459 -0.007 1.297 -0.281
C6 0.170 0.004 -0.850 -1.438 0.247 4.528
C7 0.295 -0.781 -2.007 0.127 -2.287 -2.649
C8 -0.858 -0.941 -2.979 -1.446 0.660 0.982
C9 -0.461 -2.144 -2.146 0.408 2.349 -0.283
N10 0.403 1.325 -0.744 1.259 1.179 -2.917
N11 0.199 1.895 0.422 -0.992 -0.757 1.727
H12 0.851 1.711 4.566 -0.051 0.208 0.920
H13 1.551 0.631 3.309 0.087 -0.255 0.227
H14 1.291 2.340 2.913 -0.220 -0.426 0.728
H15 -0.645 -1.295 0.855 0.207 0.052 -0.264
H16 1.278 -0.806 -2.461 0.007 0.094 -0.064
H17 -0.661 -0.938 -4.034 0.162 -0.067 -0.183
H18 -1.813 -0.390 -2.695 1.396 -0.915 -0.370
H19 0.061 -2.922 -2.653 0.225 -0.415 -0.017
H20 -1.087 -2.377 -1.319 -0.356 -0.373 0.345
H21 0.755 1.924 -1.536 -0.589 -0.977 1.422